# Bond dissociation enthalpy by substituent (calculated, gas phase, 298.15 K, from a machine-learned potential, ±0.4 kcal/mol)

| substituent | molecule | product | bond dissociation enthalpy (kcal/mol) |
| --- | --- | --- | --- |
| 4-chlorophenyl | COC1=CC1c1ccc(Cl)cc1 | COC1=C[C]1c1ccc(Cl)cc1 + [H] | 88.9 |
| 2-furyl | COC1=CC1c1ccco1 | COC1=C[C]1c1ccco1 + [H] | 89.7 |
| 4-aminophenyl | COC1=CC1c1ccc(N)cc1 | COC1=C[C]1c1ccc(N)cc1 + [H] | 90.0 |
| carbamoyl | COC1=CC1C(N)=O | COC1=C[C]1C(N)=O + [H] | 94.7 |
| H | COC1=CC1 | COC1=C[CH]1 + [H] | 96.6 |
| chloromethyl | COC1=CC1CCl | COC1=C[C]1CCl + [H] | 97.8 |

| substituent | molecule | product | bond dissociation enthalpy (kcal/mol) |
| --- | --- | --- | --- |
| dimethylamino | CN(C)c1ccc(C2CC2)[nH]1 | CN(C)C1=CC=C(C2CC2)[N]1 + [H] | 72.3 |
| amino | Nc1ccc(C2CC2)[nH]1 | NC1=CC=C(C2CC2)[N]1 + [H] | 74.1 |
| hydroxy | Oc1ccc(C2CC2)[nH]1 | OC1=CC=C(C2CC2)[N]1 + [H] | 74.8 |
| methoxy | COc1ccc(C2CC2)[nH]1 | COC1=CC=C(C2CC2)[N]1 + [H] | 75.6 |
| fluoro | Fc1ccc(C2CC2)[nH]1 | FC1=CC=C(C2CC2)[N]1 + [H] | 79.3 |
| acetamido | CC(=O)Nc1ccc(C2CC2)[nH]1 | CC(=O)NC1=CC=C(C2CC2)[N]1 + [H] | 80.1 |
| mercapto | Sc1ccc(C2CC2)[nH]1 | SC1=CC=C(C2CC2)[N]1 + [H] | 82.1 |
| methylthio | CSc1ccc(C2CC2)[nH]1 | CSC1=CC=C(C2CC2)[N]1 + [H] | 82.3 |
| phenyl | c1ccc(-c2ccc(C3CC3)[nH]2)cc1 | C1=C(c2ccccc2)[N]C(C2CC2)=C1 + [H] | 82.6 |
| chloro | Clc1ccc(C2CC2)[nH]1 | ClC1=CC=C(C2CC2)[N]1 + [H] | 83.2 |
| cyclopropyl | c1cc(C2CC2)[nH]c1C1CC1 | C1=C(C2CC2)[N]C(C2CC2)=C1 + [H] | 83.5 |
| acetoxy | CC(=O)Oc1ccc(C2CC2)[nH]1 | CC(=O)OC1=CC=C(C2CC2)[N]1 + [H] | 83.7 |
| vinyl | C=Cc1ccc(C2CC2)[nH]1 | C=CC1=CC=C(C2CC2)[N]1 + [H] | 83.7 |
| bromo | Brc1ccc(C2CC2)[nH]1 | BrC1=CC=C(C2CC2)[N]1 + [H] | 83.9 |
| methyl | Cc1ccc(C2CC2)[nH]1 | CC1=CC=C(C2CC2)[N]1 + [H] | 85.1 |
| isopropyl | CC(C)c1ccc(C2CC2)[nH]1 | CC(C)C1=CC=C(C2CC2)[N]1 + [H] | 85.1 |
| tert-butyl | CC(C)(C)c1ccc(C2CC2)[nH]1 | CC(C)(C)C1=CC=C(C2CC2)[N]1 + [H] | 85.2 |
| ethyl | CCc1ccc(C2CC2)[nH]1 | CCC1=CC=C(C2CC2)[N]1 + [H] | 85.3 |
| ethynyl | C#Cc1ccc(C2CC2)[nH]1 | C#CC1=CC=C(C2CC2)[N]1 + [H] | 86.8 |
| aminomethyl | NCc1ccc(C2CC2)[nH]1 | NCC1=CC=C(C2CC2)[N]1 + [H] | 87.2 |
| benzyl | c1ccc(Cc2ccc(C3CC3)[nH]2)cc1 | C1=C(Cc2ccccc2)[N]C(C2CC2)=C1 + [H] | 87.3 |
| hydroxymethyl | OCc1ccc(C2CC2)[nH]1 | OCC1=CC=C(C2CC2)[N]1 + [H] | 87.4 |
| H | c1c[nH]c(C2CC2)c1 | C1=C[N]C(C2CC2)=C1 + [H] | 88.2 |
| carbamoyl | NC(=O)c1ccc(C2CC2)[nH]1 | NC(=O)C1=CC=C(C2CC2)[N]1 + [H] | 88.5 |
| cyano | N#Cc1ccc(C2CC2)[nH]1 | N#CC1=CC=C(C2CC2)[N]1 + [H] | 89.3 |
| methylsulfonyl | CS(=O)(=O)c1ccc(C2CC2)[nH]1 | CS(=O)(=O)C1=CC=C(C2CC2)[N]1 + [H] | 91.1 |
| trifluoromethyl | FC(F)(F)c1ccc(C2CC2)[nH]1 | FC(F)(F)C1=CC=C(C2CC2)[N]1 + [H] | 91.2 |
| acetyl | CC(=O)c1ccc(C2CC2)[nH]1 | CC(=O)C1=CC=C(C2CC2)[N]1 + [H] | 91.5 |
| nitro | O=[N+]([O-])c1ccc(C2CC2)[nH]1 | O=[N+]([O-])C1=CC=C(C2CC2)[N]1 + [H] | 91.8 |
| formyl | O=Cc1ccc(C2CC2)[nH]1 | O=CC1=CC=C(C2CC2)[N]1 + [H] | 92.0 |
| methoxycarbonyl | COC(=O)c1ccc(C2CC2)[nH]1 | COC(=O)C1=CC=C(C2CC2)[N]1 + [H] | 93.3 |
| carboxy | O=C(O)c1ccc(C2CC2)[nH]1 | O=C(O)C1=CC=C(C2CC2)[N]1 + [H] | 93.6 |